# Computed conformers (gas phase, atoms numbered as in the SMILES, hydrogens last, ±0.004 eV)

## CS(=O)(=O)[C@H]1C(=O)N[C@H]1CCl

conformer,shape,energy above the lowest (eV)
1,C1-S2-C5-C6 70°; N8-C9-C10-Cl11 -69°,0.000
2,C1-S2-C5-C6 -21°; N8-C9-C10-Cl11 -66°,0.123
3,C1-S2-C5-C6 64°; N8-C9-C10-Cl11 -176°,0.126
4,C1-S2-C5-C6 -10°; N8-C9-C10-Cl11 41°,0.208

## CS(=O)(=O)[C@H]1C(=O)N[C@@H]1CCl

conformer,shape,energy above the lowest (eV)
1,C1-S2-C5-C6 66°; N8-C9-C10-Cl11 67°,0.000
2,C1-S2-C5-C6 66°; N8-C9-C10-Cl11 -53°,0.015
3,C1-S2-C5-C6 65°; N8-C9-C10-Cl11 -171°,0.062

## OCc1nsc(C(F)F)n1

conformer,shape,energy above the lowest (eV)
1,H11-O1-C2-C3 -7°; O1-C2-C3-N4 4°; S5-C6-C7-F8 33°; hydrogen bond O1-H···N4 2.12 Å,0.000
2,H11-O1-C2-C3 -2°; O1-C2-C3-N4 1°; S5-C6-C7-F8 60°; hydrogen bond O1-H···N4 2.12 Å,0.004
3,H11-O1-C2-C3 50°; O1-C2-C3-N4 138°; S5-C6-C7-F8 86°,0.019
4,H11-O1-C2-C3 -168°; O1-C2-C3-N4 -109°; S5-C6-C7-F8 52°,0.129

## COC/C=C\[C@H]1C[C@H]1CCl

conformer,shape,energy above the lowest (eV)
1,C1-O2-C3-C4 -178°; O2-C3-C4-C5 -100°; C4-C5-C6-C7 41°; C7-C8-C9-Cl10 154°,0.000
2,C1-O2-C3-C4 72°; O2-C3-C4-C5 -123°; C4-C5-C6-C7 -166°; C7-C8-C9-Cl10 154°,0.009
3,C1-O2-C3-C4 -176°; O2-C3-C4-C5 -130°; C4-C5-C6-C7 -166°; C7-C8-C9-Cl10 155°,0.012
4,C1-O2-C3-C4 176°; O2-C3-C4-C5 120°; C4-C5-C6-C7 -143°; C7-C8-C9-Cl10 -86°,0.026

## C=CN(C(=O)[C@H](C)O[C@H]1CC[C@H](N(C)C)C1)C1CC1

conformer,shape,energy above the lowest (eV)
1,C1-C2-N3-C4 -161°; C2-N3-C4-O5 166°; N3-C4-C6-C7 82°; C4-C6-O8-C9 -78°; C6-O8-C9-C10 72°,0.000
2,C1-C2-N3-C4 162°; C2-N3-C4-O5 -163°; N3-C4-C6-C7 -91°; C4-C6-O8-C9 -90°; C6-O8-C9-C10 67°,0.062
3,C1-C2-N3-C4 -166°; C2-N3-C4-O5 -13°; N3-C4-C6-C7 -92°; C4-C6-O8-C9 -81°; C6-O8-C9-C10 75°,0.063
4,C1-C2-N3-C4 166°; C2-N3-C4-O5 -169°; N3-C4-C6-C7 70°; C4-C6-O8-C9 -73°; C6-O8-C9-C10 72°,0.094
5,C1-C2-N3-C4 161°; C2-N3-C4-O5 -162°; N3-C4-C6-C7 -93°; C4-C6-O8-C9 -84°; C6-O8-C9-C10 71°,0.103

## C=CN(C(=O)[C@H](C)O[C@H]1CC[C@@H](N(C)C)C1)C1CC1

conformer,shape,energy above the lowest (eV)
1,C1-C2-N3-C4 -167°; C2-N3-C4-O5 164°; N3-C4-C6-C7 -160°; C4-C6-O8-C9 52°; C6-O8-C9-C10 145°,0.000
2,C1-C2-N3-C4 165°; C2-N3-C4-O5 -168°; N3-C4-C6-C7 70°; C4-C6-O8-C9 -72°; C6-O8-C9-C10 73°,0.025
3,C1-C2-N3-C4 -12°; C2-N3-C4-O5 15°; N3-C4-C6-C7 -170°; C4-C6-O8-C9 58°; C6-O8-C9-C10 156°,0.069
4,C1-C2-N3-C4 -167°; C2-N3-C4-O5 -14°; N3-C4-C6-C7 -93°; C4-C6-O8-C9 -81°; C6-O8-C9-C10 74°,0.078
5,C1-C2-N3-C4 166°; C2-N3-C4-O5 16°; N3-C4-C6-C7 -176°; C4-C6-O8-C9 -172°; C6-O8-C9-C10 69°,0.080